Conformers of FC(F)[C@H]1O[C@H]1Cl, calculated (isolated molecules, atoms numbered as in the SMILES, hydrogens last, ±0.4 kJ/mol):

conformer: shape | relative energy (kJ/mol)
1: F1-C2-C4-O5 83° | 0.0
2: F1-C2-C4-O5 -152° | 16.4